Enthalpies of isomers, calculated (gas phase, 298.15 K)

**C10H16O2S (±0.2 kcal/mol)**

isomer	enthalpy above the lowest of these (kcal/mol)
C=CC[C@H](C=C)OC/C=C/[S@@](C)=O	0.3
C=CC[C@H](C=C)OC/C=C\[S@](C)=O	4.1
C=CC[C@H](C=C)OC/C=C/[S@](C)=O	0.0
C=CC[C@H](C=C)OC/C=C\[S@@](C)=O	3.7

**C5H8O2S (±0.18 kcal/mol)**

isomer	enthalpy above the lowest of these (kcal/mol)
C[S@](=O)[C@H]1C=COC1	0.0
C[S@](=O)[C@@H]1C=COC1	0.3

**C11H11NO4 (±0.3 kcal/mol)**

isomer	enthalpy above the lowest of these (kcal/mol)
COc1ccc([C@H]2C(=O)NC(=O)[C@H]2O)cc1	1.8
COc1ccc([C@H]2C(=O)NC(=O)[C@@H]2O)cc1	0.0

**C16H19NOS (±0.3 kcal/mol)**

isomer	enthalpy above the lowest of these (kcal/mol)
CN(C[C@H]1CC[C@@H]1Sc1ccccc1)c1ccoc1	0.0
CN(C[C@H]1CC[C@H]1Sc1ccccc1)c1ccoc1	0.6

**C8H12N2OS2 (±0.6 kcal/mol)**

isomer	enthalpy above the lowest of these (kcal/mol)
C[C@H]1CCS[C@@H]1[C@@H](O)c1ncns1	0.0
CS[C@H](N)C(=O)NCc1cccs1	0.5

**C18H31N3OSi (±1 kcal/mol)**

isomer	enthalpy above the lowest of these (kcal/mol)
C[Si](C)(CCC[C@H](C=O)[C@H]1CC[C@@H]2CCN[C@@H]2C1)c1c[nH]cn1	9.4
CN[C@H]1c2cccc(NC[Si](C)(C)C)c2[C@@]2(CN)OCCC[C@@H]12	13.3
C[Si](C)(C)c1cc(CN)c(NC(=O)C2CCCCCCC2)cn1	0.0

**C15H23N3O2 (±0.3 kcal/mol)**

isomer	enthalpy above the lowest of these (kcal/mol)
c1nc2c(o1)C[C@H](CN[C@H]1CC[C@@H]3CCNCO[C@H]31)C2	1.0
c1nc2c(o1)C[C@H](CN[C@H]1CC[C@@H]3CCNCO[C@@H]31)C2	0.0
c1nc2c(o1)C[C@H](CN[C@H]1CC[C@H]3CCNCO[C@H]31)C2	2.1
c1nc2c(o1)C[C@H](CN[C@@H]1CC[C@H]3CCNCO[C@H]31)C2	1.3

**C8H14O2S (±0.2 kcal/mol)**

isomer	enthalpy above the lowest of these (kcal/mol)
CC(C)(C)C(=O)/C=C\[C@H](O)S	0.8
CC(C)(C)C(=O)/C=C/[C@H](O)S	0.0